A relaxed molecule, calculated positions (Å). Atoms in the order of the SMILES, hydrogens last

## CC#C/C=C/C=C/C=C\NC(C)=O

Positions:
C1 -6.537 0.598 0.699
C2 -5.137 0.973 0.863
C3 -3.972 1.271 0.992
C4 -2.611 1.643 1.157
C5 -1.578 0.931 0.661
C6 -0.199 1.309 0.830
C7 0.834 0.594 0.334
C8 2.219 0.961 0.500
C9 3.278 0.285 0.017
N10 3.199 -0.883 -0.733
C11 4.318 -1.540 -1.189
C12 4.043 -2.805 -1.961
O13 5.441 -1.139 -0.967
H14 -6.802 0.560 -0.357
H15 -6.727 -0.383 1.132
H16 -7.189 1.318 1.187
H17 -2.409 2.551 1.713
H18 -1.785 0.023 0.105
H19 0.007 2.218 1.387
H20 0.592 -0.311 -0.218
H21 2.431 1.860 1.062
H22 4.292 0.611 0.180
H23 2.300 -1.267 -0.957
H24 4.252 -3.657 -1.316
H25 3.016 -2.874 -2.312
H26 4.722 -2.848 -2.807

Double bonds: C4=C5, C6=C7, C8=C9, C11=O13
Triple bond: C2#C3

Angles: C1–C2–C3 179°, C2–C3–C4 179°, C3–C4–C5 124°, C4–C5–C6 123°, C5–C6–C7 123°, C6–C7–C8 124°, C7–C8–C9 126°, C8–C9–N10 125°, C9–N10–C11 122°, N10–C11–C12 115°, N10–C11–O13 122°, C12–C11–O13 123°